**Bonds broken and formed, calculated (gas phase, 298.15 K, bond dissociation enthalpies in kcal/mol, from a machine-learned potential, ±0.5 kcal/mol)**

CCCC=CCN + chloromethane, CCl -> CCC=CCCC + NCl: ΔH 18.2 kcal/mol
  broken: C-N in CCCC=CCN 70.8, C-Cl in chloromethane, CCl 83.6
  formed: C-C in CCC=CCCC 74.9, N-Cl in NCl 61.3